## Bonds broken and formed, computed (gas phase, 298.15 K, bond dissociation enthalpies in kJ/mol, ±3 kJ/mol)

NNc1csnn1 + hydrogen chloride (Cl) → Clc1csnn1 + hydrazine (NN): ΔH 50.7 kJ/mol
  broken: C-N in NNc1csnn1 370.5, Cl-H in hydrogen chloride (Cl) 431.1
  formed: C-Cl in Clc1csnn1 407.1, N-H in hydrazine (NN) 343.8

COC(=O)c1nc(C(F)(F)F)cs1 + hydrogen peroxide (OO) → COC(=O)c1nc(O)cs1 + OC(F)(F)F: ΔH -292.4 kJ/mol
  broken: C-C in COC(=O)c1nc(C(F)(F)F)cs1 462.4, O-O in hydrogen peroxide (OO) 209.5
  formed: C-O in COC(=O)c1nc(O)cs1 484.7, C-O in OC(F)(F)F 479.6

COCC(CC=O)c1ccc([N+](=O)[O-])cc1 + methane (C) → acetaldehyde (CC=O) + COCC(C)c1ccc([N+](=O)[O-])cc1: ΔH 11.5 kJ/mol
  broken: C-C in COCC(CC=O)c1ccc([N+](=O)[O-])cc1 351.5, C-H in methane (C) 438.0
  formed: C-C in acetaldehyde (CC=O) 353.0, C-H in COCC(C)c1ccc([N+](=O)[O-])cc1 425.0